Geometry and vibrations, computed (gas phase, Å, at the energy minimum)

CCC(=O)O/N=C/[Si](C)(C)C, C7H15NO2Si:

Harmonic vibrations (cm^-1): 17, 56, 62, 82, 117, 140, 152, 157, 166, 170, 190, 204, 207, 221, 271, 328, 329, 363, 549, 549, 593, 645, 681, 708, 710, 750, 765, 779, 813, 832, 867, 871, 884, 953, 959, 1022, 1107, 1112, 1182, 1289, 1292, 1292, 1299, 1320, 1391, 1426, 1455, 1456, 1460, 1461, 1467, 1470, 1477, 1502, 1510, 1621, 1827, 3030, 3030, 3034, 3058, 3068, 3069, 3104, 3112, 3114, 3117, 3118, 3119, 3125, 3135, 3143
Zero-point energy: 556.0 kJ/mol
Entropy at 298.15 K (vibrations below 60 cm^-1 counted as 60): 522.5 J/(mol K)
Rotational constants (GHz): 1.913, 0.378, 0.352

26
CCC(=O)O/N=C/[Si](C)(C)C
C -3.4234 -2.3178 1.8411
C -2.3331 -1.5645 1.1013
C -2.5876 -1.5537 -0.3822
O -3.5226 -2.0693 -0.9242
O -1.6854 -0.9047 -1.1866
N -0.5987 -0.3174 -0.4807
C 0.1871 0.2677 -1.2997
Si 1.7125 1.1245 -0.6005
C 1.5868 2.9333 -1.0339
C 3.2016 0.3629 -1.4240
C 1.7400 0.8643 1.2393
H -4.3961 -1.8628 1.6703
H -3.2199 -2.3121 2.9101
H -3.4815 -3.3501 1.5042
H -2.2516 -0.5319 1.4398
H -1.3493 -2.0003 1.2743
H -0.0585 0.2445 -2.3636
H 0.7198 3.3929 -0.5589
H 2.4765 3.4695 -0.7003
H 1.4966 3.0783 -2.1110
H 3.1551 0.4711 -2.5083
H 3.2758 -0.7004 -1.1951
H 4.1185 0.8445 -1.0813
H 2.6041 1.3601 1.6837
H 1.7931 -0.1965 1.4835
H 0.8401 1.2679 1.7028

CCC(=O)O/N=C\c1ccc(F)cc1, C10H10FNO2:

Harmonic vibrations (cm^-1): 23, 35, 78, 94, 116, 153, 186, 222, 236, 290, 299, 419, 421, 436, 492, 538, 546, 575, 583, 641, 716, 733, 768, 812, 830, 848, 856, 896, 933, 971, 979, 994, 1023, 1034, 1108, 1113, 1125, 1182, 1187, 1215, 1277, 1288, 1324, 1333, 1377, 1393, 1427, 1447, 1460, 1503, 1510, 1549, 1632, 1654, 1678, 1833, 3058, 3072, 3107, 3136, 3143, 3158, 3184, 3216, 3220, 3264
Zero-point energy: 484.2 kJ/mol
Entropy at 298.15 K (vibrations below 60 cm^-1 counted as 60): 475.3 J/(mol K)
Rotational constants (GHz): 2.215, 0.264, 0.237

24
CCC(=O)O/N=C\c1ccc(F)cc1
C -3.7271 0.6730 2.8451
C -2.9139 0.4492 1.5830
C -1.4645 0.2177 1.9052
O -0.9899 0.1920 3.0032
O -0.5906 0.0254 0.8588
N -1.2055 0.0410 -0.4051
C -0.3516 -0.0906 -1.3522
C 1.1050 -0.2405 -1.3883
C 1.6670 -0.3304 -2.6693
C 3.0331 -0.4715 -2.8548
C 3.8394 -0.5225 -1.7324
F 5.1616 -0.6596 -1.8934
C 3.3275 -0.4383 -0.4500
C 1.9579 -0.2977 -0.2757
H -3.3532 1.5291 3.4014
H -4.7690 0.8534 2.5887
H -3.6755 -0.1925 3.5014
H -3.2750 -0.4039 1.0094
H -2.9772 1.2975 0.9019
H -0.8416 -0.0806 -2.3198
H 1.0192 -0.2884 -3.5347
H 3.4712 -0.5418 -3.8388
H 3.9963 -0.4850 0.3960
H 1.5563 -0.2347 0.7202